A relaxed molecule: calculated positions (Å); atoms in the order of the SMILES, hydrogens last

## C=CC/C=C\C=N\c1ccco1

Positions:
C1 4.222 -1.548 -1.416
C2 3.113 -0.958 -0.972
C3 1.824 -1.679 -0.693
C4 1.508 -1.648 0.774
C5 0.516 -0.974 1.378
C6 -0.466 -0.146 0.711
N7 -1.368 0.453 1.409
C8 -2.292 1.243 0.781
C9 -3.326 1.949 1.320
C10 -3.977 2.607 0.232
C11 -3.293 2.255 -0.883
O12 -2.262 1.422 -0.578
H13 5.127 -0.986 -1.587
H14 4.248 -2.610 -1.620
H15 3.117 0.106 -0.767
H16 1.019 -1.233 -1.275
H17 1.922 -2.718 -1.016
H18 2.187 -2.214 1.401
H19 0.414 -1.024 2.455
H20 -0.426 -0.036 -0.371
H21 -3.570 1.983 2.366
H22 -4.834 3.255 0.274
H23 -3.404 2.500 -1.923

Angles: C1–C2–C3 124°, C2–C3–C4 111°, C3–C4–C5 127°, C4–C5–C6 126°, C5–C6–N7 119°, C6–N7–C8 120°, N7–C8–C9 129°, N7–C8–O12 121°, C9–C8–O12 110°, C8–C9–C10 106°, C9–C10–C11 106°, C10–C11–O12 111°, C8–O12–C11 107°

C4=C5 Z: C3 and C6 on the same side
C6=N7 E: C5 and C8 on opposite sides